Bond strengths of CSC1=NOCC1, calculated (isolated molecules, 298.15 K, machine-learned potential, ±1.8 kJ/mol):

{"bond": "C-S", "radicals_formed": "methyl radical ([CH3]) + [S]C1=NOCC1", "bond_dissociation_enthalpy_kj_per_mol": 289}
{"bond": "C-S", "radicals_formed": "C[S] + [C]1=NOCC1", "bond_dissociation_enthalpy_kj_per_mol": 377}
{"bond": "C-H", "radicals_formed": "[CH2]SC1=NOCC1 + hydrogen atom ([H])", "bond_dissociation_enthalpy_kj_per_mol": 402}
{"bond": "C-H", "radicals_formed": "CSC1=NO[CH]C1 + hydrogen atom ([H])", "bond_dissociation_enthalpy_kj_per_mol": 390}
{"bond": "C-H", "radicals_formed": "CSC1=NOC[CH]1 + hydrogen atom ([H])", "bond_dissociation_enthalpy_kj_per_mol": 359}